Tautomeric equilibria, computed (gas phase, 298.15 K, machine-learned potential, ±0.4 kcal/mol)

tautomer A,tautomer B,ΔH (A to B) (kcal/mol),ΔG (A to B) (kcal/mol),B at equilibrium (%)
NCc1cnc(C2CC2)[nH]1,NCc1c[nH]c(C2CC2)n1,0.2,-0.1,53
NCc1cnc(CO)[nH]1,NCc1c[nH]c(CO)n1,0.7,0.4,33
NCc1cnc(N)[nH]1,NCc1c[nH]c(N)n1,0.3,0.1,47
N=c1[nH]cc(CN)[nH]1,NCc1c[nH]c(N)n1,-9.6,-9.8,>99